Enthalpies of isomers (calculated, gas phase, 298.15 K)

C5H2F6O2 (±0.6 kcal/mol)

| isomer | relative enthalpy (kcal/mol) |
| --- | --- |
| FC(F)(F)OC1=C[C@@H]1OC(F)(F)F | 1.7 |
| FC(F)(F)OC#CCOC(F)(F)F | 0.0 |

C7H10N2O2 (±0.2 kcal/mol)

| isomer | relative enthalpy (kcal/mol) |
| --- | --- |
| CC(=O)C[C@@](N)(C#N)[C@@H]1CO1 | 0.3 |
| CC(=O)C[C@@](N)(C#N)[C@H]1CO1 | 0.0 |